## Conformers (computed, gas phase, atoms numbered as in the SMILES, hydrogens last, ±0.004 eV)

### N=C([SiH3])CCc1ccccc1

{"conformer": "1", "shape": "N1-C2-C4-C5 79°; C2-C4-C5-C6 60°; C4-C5-C6-C7 77°", "delta_e_ev": 0.000}
{"conformer": "2", "shape": "N1-C2-C4-C5 -94°; C2-C4-C5-C6 -178°; C4-C5-C6-C7 -77°", "delta_e_ev": 0.038}
{"conformer": "3", "shape": "N1-C2-C4-C5 129°; C2-C4-C5-C6 -56°; C4-C5-C6-C7 -35°", "delta_e_ev": 0.040}
{"conformer": "4", "shape": "N1-C2-C4-C5 -98°; C2-C4-C5-C6 65°; C4-C5-C6-C7 -97°", "delta_e_ev": 0.057}

### N=C([SiH3])COC(F)(F)F

{"conformer": "1", "shape": "N1-C2-C4-O5 157°; C2-C4-O5-C6 166°; C4-O5-C6-F7 -63°", "delta_e_ev": 0.000}
{"conformer": "2", "shape": "N1-C2-C4-O5 155°; C2-C4-O5-C6 -93°; C4-O5-C6-F7 174°", "delta_e_ev": 0.015}
{"conformer": "3", "shape": "N1-C2-C4-O5 0°; C2-C4-O5-C6 180°; C4-O5-C6-F7 -60°; hydrogen bond N1-H···O5 2.18 Å", "delta_e_ev": 0.040}
{"conformer": "4", "shape": "N1-C2-C4-O5 -2°; C2-C4-O5-C6 107°; C4-O5-C6-F7 -176°; hydrogen bond N1-H···O5 2.25 Å", "delta_e_ev": 0.063}
{"conformer": "5", "shape": "N1-C2-C4-O5 -2°; C2-C4-O5-C6 -98°; C4-O5-C6-F7 173°", "delta_e_ev": 0.140}